## Conformers of N#Cc1cc(NN)cc(C(=O)O)c1B(O)O, calculated (gas phase, atoms numbered as in the SMILES, hydrogens last, from a machine-learned potential, ±0.1 kcal/mol)

{"conformer": "1", "shape": "C4-C5-N6-N7 -160°; C5-N6-N7-H19 -82°; C8-C9-C10-O11 -9°; C9-C10-O12-H22 178°; C9-C13-B14-O15 101°", "energy_above_the_lowest_kcal_per_mol": 0.00}
{"conformer": "2", "shape": "C4-C5-N6-N7 -161°; C5-N6-N7-H19 -82°; C8-C9-C10-O11 8°; C9-C10-O12-H22 -178°; C9-C13-B14-O15 86°", "energy_above_the_lowest_kcal_per_mol": 0.12}
{"conformer": "3", "shape": "C4-C5-N6-N7 22°; C5-N6-N7-H19 -82°; C8-C9-C10-O11 180°; C9-C10-O12-H22 -180°; C9-C13-B14-O15 -95°", "energy_above_the_lowest_kcal_per_mol": 1.65}
{"conformer": "4", "shape": "C4-C5-N6-N7 23°; C5-N6-N7-H19 -82°; C8-C9-C10-O11 2°; C9-C10-O12-H22 -180°; C9-C13-B14-O15 -94°", "energy_above_the_lowest_kcal_per_mol": 2.73}
{"conformer": "5", "shape": "C4-C5-N6-N7 -23°; C5-N6-N7-H19 145°; C8-C9-C10-O11 -1°; C9-C10-O12-H22 180°; C9-C13-B14-O15 94°", "energy_above_the_lowest_kcal_per_mol": 3.00}